Bond lengths and angles (calculated, isolated molecules, atoms numbered as in the SMILES, hydrogens last)

CN(C)[C@@H](CN)CS:

bond: length (Å)
C1-N2: 1.456
N2-C3: 1.456
N2-C4: 1.465
C4-C5: 1.532
C5-N6: 1.461
C4-C7: 1.526
C7-S8: 1.816

angle: value (degrees)
C1-N2-C3: 109.1
C1-N2-C4: 111.6
C3-N2-C4: 111.7
N2-C4-C5: 110.5
N2-C4-C7: 111.1
C5-C4-C7: 111.3
C4-C5-N6: 110.9
C4-C7-S8: 113.5

CN(C)[C@@H](CN)Cc1ccc(F)cc1:

bond: length (Å)
C1-N2: 1.453
N2-C3: 1.450
N2-C4: 1.467
C4-C5: 1.521
C5-N6: 1.456
C4-C7: 1.539
C7-C8: 1.504
C8:C9: 1.394
C9:C10: 1.392
C10:C11: 1.381
C11-F12: 1.344
C11:C13: 1.383
C13:C14: 1.389
C14:C8: 1.396

angle: value (degrees)
C1-N2-C3: 110.3
C1-N2-C4: 114.2
C3-N2-C4: 112.3
N2-C4-C5: 110.0
N2-C4-C7: 114.3
C5-C4-C7: 111.4
C4-C5-N6: 109.3
C4-C7-C8: 112.6
C7-C8-C9: 121.3
C7-C8-C14: 120.4
C9-C8-C14: 118.3
C8-C9-C10: 121.4
C9-C10-C11: 118.4
C10-C11-F12: 119.0

CN(C)[C@@H](CN)Cc1ccc([N+](=O)[O-])cc1:

bond: length (Å)
C1-N2: 1.457
N2-C3: 1.456
N2-C4: 1.468
C4-C5: 1.526
C5-N6: 1.459
C4-C7: 1.538
C7-C8: 1.502
C8:C9: 1.396
C9:C10: 1.388
C10:C11: 1.386
C11-N12: 1.467
N12=O13: 1.222
N12-O14: 1.223
C11:C15: 1.386
C15:C16: 1.388
C16:C8: 1.396

angle: value (degrees)
C1-N2-C3: 108.7
C1-N2-C4: 111.2
C3-N2-C4: 112.5
N2-C4-C5: 110.1
N2-C4-C7: 110.7
C5-C4-C7: 110.6
C4-C5-N6: 109.7
C4-C7-C8: 112.5
C7-C8-C9: 120.3
C7-C8-C16: 120.8
C9-C8-C16: 118.9
C8-C9-C10: 121.1
C9-C10-C11: 118.3
C10-C11-N12: 118.9